**Enthalpies of homolysis, calculated (isolated molecules, 298.15 K, some bonds left out, ±0.5 kcal/mol)**

O=C(O)c1ccc2ccc(F)nc2c1

bond  radicals formed                  enthalpy of homolysis (kcal/mol)
C-O   O=[C]c1ccc2ccc(F)nc2c1 + [OH]    109.7
C-C   O=[C]O + Fc1ccc2cc[c]cc2n1       106.4
C-F   O=C(O)c1ccc2cc[c]nc2c1 + [F]     126.0
O-H   [O]C(=O)c1ccc2ccc(F)nc2c1 + [H]  110.1
C-H   O=C(O)c1[c]cc2ccc(F)nc2c1 + [H]  114.9
C-H   O=C(O)c1c[c]c2ccc(F)nc2c1 + [H]  113.4
C-H   O=C(O)c1ccc2[c]cc(F)nc2c1 + [H]  113.6
C-H   O=C(O)c1ccc2c[c]c(F)nc2c1 + [H]  115.1
C-H   O=C(O)c1[c]c2nc(F)ccc2cc1 + [H]  116.3

NC(=O)c1nnns1

bond  radicals formed       enthalpy of homolysis (kcal/mol)
C-N   [NH2] + O=[C]c1nnns1  106.1
C-C   N[C]=O + [c]1nnns1    104.3

COC(=O)CS(=O)(=O)NC[N+](=O)[O-]

bond  radicals formed                            enthalpy of homolysis (kcal/mol)
C-O   [CH3] + [O]C(=O)CS(=O)(=O)NC[N+](=O)[O-]   90.7
C-O   C[O] + O=[C]CS(=O)(=O)NC[N+](=O)[O-]       100.9
C-C   CO[C]=O + [CH2]S(=O)(=O)NC[N+](=O)[O-]     93.6
C-S   [CH2]C(=O)OC + O=[N+]([O-])CN[S](=O)=O     69.7
N-S   COC(=O)C[S](=O)=O + [NH]C[N+](=O)[O-]      75.7
C-N   COC(=O)CS([NH])(=O)=O + [CH2][N+](=O)[O-]  91.5
C-H   [CH2]OC(=O)CS(=O)(=O)NC[N+](=O)[O-] + [H]  99.2
C-H   COC(=O)[CH]S(=O)(=O)NC[N+](=O)[O-] + [H]   98.7
N-H   COC(=O)CS(=O)(=O)[N]C[N+](=O)[O-] + [H]    109.2
C-H   COC(=O)CS(=O)(=O)N[CH][N+](=O)[O-] + [H]   91.0
C-N   [CH2]NS(=O)(=O)CC(=O)OC + O=[N+][O-]       56.1

c1coc(N2CC2)c1

bond  radicals formed         enthalpy of homolysis (kcal/mol)
C-N   [c]1ccco1 + C1C[N]1     101.4
C-H   [c]1coc(N2CC2)c1 + [H]  119.6
C-H   [c]1ccc(N2CC2)o1 + [H]  119.3
C-H   [CH]1CN1c1ccco1 + [H]   104.8
C-H   [c]1ccoc1N1CC1 + [H]    120.9

O=C(O)CC(=O)c1cccc(Br)c1

bond  radicals formed                    enthalpy of homolysis (kcal/mol)
C-O   O=[C]CC(=O)c1cccc(Br)c1 + [OH]     109.3
C-C   O=[C]O + [CH2]C(=O)c1cccc(Br)c1    84.8
C-C   [CH2]C(=O)O + O=[C]c1cccc(Br)c1    78.4
C-C   O=[C]CC(=O)O + Brc1c[c]ccc1        98.4
C-Br  O=C(O)CC(=O)c1c[c]ccc1 + [Br]      81.4
O-H   [O]C(=O)CC(=O)c1cccc(Br)c1 + [H]   110.7
C-H   O=C(O)[CH]C(=O)c1cccc(Br)c1 + [H]  91.3
C-H   O=C(O)CC(=O)c1[c]ccc(Br)c1 + [H]   112.8
C-H   O=C(O)CC(=O)c1c[c]cc(Br)c1 + [H]   113.3
C-H   O=C(O)CC(=O)c1cc[c]c(Br)c1 + [H]   114.4
C-H   O=C(O)CC(=O)c1[c]c(Br)ccc1 + [H]   113.3

SC1C=CC=C1

bond  radicals formed      enthalpy of homolysis (kcal/mol)
C-S   [SH] + [CH]1C=CC=C1  56.0
S-H   [S]C1C=CC=C1 + [H]   86.6
C-H   S[C]1C=CC=C1 + [H]   74.5
C-H   SC1[C]=CC=C1 + [H]   117.3
C-H   SC1C=[C]C=C1 + [H]   115.5

CSC1CCN(NC(C)=O)C1

bond  radicals formed               enthalpy of homolysis (kcal/mol)
C-S   [CH3] + CC(=O)NN1CCC([S])C1   73.8
C-S   C[S] + CC(=O)NN1C[CH]CC1      70.7
N-N   CSC1CC[N]C1 + CC([NH])=O      69.2
C-N   CSC1CCN([NH])C1 + C[C]=O      75.6
C-C   CSC1CCN(N[C]=O)C1 + [CH3]     87.6
C-H   [CH2]SC1CCN(NC(C)=O)C1 + [H]  93.6
C-H   CS[C]1CCN(NC(C)=O)C1 + [H]    91.4
C-H   CSC1[CH]CN(NC(C)=O)C1 + [H]   97.1
C-H   CSC1C[CH]N(NC(C)=O)C1 + [H]   94.0
N-H   CSC1CCN([N]C(C)=O)C1 + [H]    80.8
C-H   [CH2]C(=O)NN1CCC(SC)C1 + [H]  99.0
C-H   CSC1[CH]N(NC(C)=O)CC1 + [H]   91.9

O=CCNS(=O)(=O)CO

bond  radicals formed             enthalpy of homolysis (kcal/mol)
C-C   [CH]=O + [CH2]NS(=O)(=O)CO  78.9
C-N   [CH2]C=O + [NH]S(=O)(=O)CO  83.6
N-S   [NH]CC=O + O=[S](=O)CO      75.0
C-S   O=CCN[S](=O)=O + [CH2]O     71.9
C-O   [CH2]S(=O)(=O)NCC=O + [OH]  96.7
C-H   O=[C]CNS(=O)(=O)CO + [H]    91.7
C-H   O=C[CH]NS(=O)(=O)CO + [H]   82.1
N-H   O=CC[N]S(=O)(=O)CO + [H]    106.2
C-H   O=CCNS(=O)(=O)[CH]O + [H]   94.6
O-H   [O]CS(=O)(=O)NCC=O + [H]    108.6